Tautomeric equilibria (calculated, isolated molecules, 298.15 K, machine-learned potential, ±0.5 kcal/mol)

tautomer A: tautomer B; ΔH (A to B) (kcal/mol); ΔG (A to B) (kcal/mol); B at equilibrium (%)
CC(=O)CC(Br)c1ccco1: C=C(O)CC(Br)c1ccco1; 11.1; 11.6; <1
CC(=O)CC(Br)c1ccco1: CC(O)=CC(Br)c1ccco1; 9.1; 9.8; <1
CC(=O)CC(C)Br: C=C(O)CC(C)Br; 11.4; 12.2; <1
CC(=O)CC(C)Br: CC(O)=CC(C)Br; 8.7; 9.4; <1
CC(=O)CCC(Br)C(C)=O: C=C(O)CCC(Br)=C(C)O; 19.8; 21.0; <1
CC(=O)CCC(Br)C(C)=O: C=C(O)C(Br)CCC(C)=O; 10.7; 11.6; <1
CC(=O)CCC(Br)C(C)=O: C=C(O)CCC(Br)C(C)=O; 12.0; 12.8; <1
CC(=O)CCC(Br)C(C)=O: CC(O)=CCC(Br)=C(C)O; 19.8; 20.6; <1